**Reaction thermochemistry, computed (isolated molecules, 298.15 K, ±0.03 eV)**

reaction: type, reaction enthalpy (eV), ΔG (eV)
- CSc1ccc(C(=O)O)nc1 + C -> CSc1ccc(C)nc1 + O=CO: exchange of groups with methane, 0.426, 0.291
- CSc1ccc(C(=O)O)nc1 + CO -> COC(=O)c1ccc(SC)cn1 + O: esterification with methanol, -0.072, -0.035
- CSc1ccc(C(=O)O)nc1 + CN -> CNC(=O)c1ccc(SC)cn1 + O: condensation of the acid with methylamine, -0.406, -0.392
- CSc1ccc(C(=O)O)nc1 + ClCl -> CSc1cnc(C(=O)O)c(Cl)c1 + Cl: chlorination of the aromatic ring, -1.015, -0.994
- CSc1ccc(C(=O)O)nc1 + ClCl -> O=C(O)c1ccc(SCCl)cn1 + Cl: chlorination of a saturated carbon, -1.091, -1.066
- CSc1ccc(C(=O)O)nc1 + ClCl -> CSc1ccc(C(=O)O)nc1Cl + Cl: chlorination of the aromatic ring, -1.296, -1.264
- CSc1ccc(C(=O)O)nc1 + OO -> CS(=O)c1ccc(C(=O)O)nc1 + O: oxidation of the sulfur atom with hydrogen peroxide, -2.098, -2.041
- CSc1ccc(C(=O)O)nc1 -> CSc1cccnc1 + O=C=O: loss of carbon dioxide, -0.100, -0.579
- CSc1ccc(C(C)(C)C)nc1 + ClCl -> CSc1ccc(C(C)(C)CCl)nc1 + Cl: chlorination of a saturated carbon, -1.278, -1.243
- CSc1ccc(C(C)(C)C)nc1 + C -> CC + CSc1ccc(C(C)C)nc1: exchange of groups with methane, 0.183, 0.113
- CSc1ccc(C(C)(C)C)nc1 + ClCl -> CSc1cnc(C(C)(C)C)cc1Cl + Cl: chlorination of the aromatic ring, -1.238, -1.203
- CSc1ccc(C(C)(C)C)nc1 + ClCl -> CC(C)(C)c1ccc(SCCl)cn1 + Cl: chlorination of a saturated carbon, -1.198, -1.151
- CSc1ccc(C(C)(C)C)nc1 + OO -> CS(=O)c1ccc(C(C)(C)C)nc1 + O: oxidation of the sulfur atom with hydrogen peroxide, -2.211, -2.133
- CSc1ccc(C(C)(C)C)nc1 + O[N+](=O)[O-] -> CSc1ccc(C(C)(C)C)nc1[N+](=O)[O-] + O: nitration of the aromatic ring with nitric acid, -1.188, -1.118
- CSc1ccc(C(C)(C)C)nc1 + O[N+](=O)[O-] -> CSc1cnc(C(C)(C)C)cc1[N+](=O)[O-] + O: nitration of the aromatic ring with nitric acid, -1.108, -1.032
- CSc1ccc(C(C)(C)C)nc1 + ClCl -> CSc1ccc(C(C)(C)C)nc1Cl + Cl: chlorination of the aromatic ring, -1.337, -1.294